Computed acidities (isolated molecules, 298.15 K, ±0.6 kcal/mol)

COC(=O)C1CCCCC1Cc1ccccc1:

ion formed,atom,deprotonation enthalpy (kcal/mol)
COC(=O)[C-]1CCCCC1Cc1ccccc1,C,369.2

COC(=O)C1CCCCC1F:

ion formed,atom,deprotonation enthalpy (kcal/mol)
COC(=O)[C-]1CCCCC1F,C,362.3